Relaxed molecules: calculated positions (Å); atoms in no particular order

Cl1: at (-0.904, -2.793, 0.906)
C2: at (-0.903, -1.117, 0.520)
C3: at (-1.201, -0.122, 1.356)
C4: at (-0.769, 0.859, -0.797)
O5: at (1.624, -0.149, -2.361)
H6: at (0.054, 1.422, -1.239)
H7: at (-1.652, 1.062, -1.397)
H8: at (1.782, 0.739, 0.285)
C9: at (-0.483, -0.650, -0.835)
H10: at (3.109, -0.430, 0.083)
C11: at (-1.041, 1.212, 0.684)
H12: at (-1.490, -0.256, 2.387)
H13: at (1.723, -0.853, 1.122)
H14: at (-0.218, 1.770, 1.134)
C15: at (2.038, -0.317, 0.229)
S16: at (1.275, -1.040, -1.227)
H17: at (-1.933, 1.829, 0.792)
H18: at (-1.010, -1.165, -1.639)

Bonds of each atom but hydrogen, with their lengths:
Cl1: C2 1.720
C2: Cl1 1.720, C3 1.333, C9 1.493
C3: C2 1.333, C11 1.502, H12 1.079
C4: H6 1.091, H7 1.087, C9 1.536, C11 1.547
O5: S16 1.484
C9: C2 1.493, C4 1.536, S16 1.843, H18 1.091
C11: C3 1.502, C4 1.547, H14 1.091, H17 1.090
C15: H8 1.088, H10 1.087, H13 1.088, S16 1.796
S16: O5 1.484, C9 1.843, C15 1.796

Double bonds: C2=C3, O5=S16

SMILES: C[S@](=O)[C@@H]1CCC=C1Cl

Atoms in the order of the SMILES: C15, S16, O5, C9, C4, C11, C3, C2, Cl1


H1: at (3.762, -0.808, 2.066)
C2: at (2.545, 0.390, 0.732)
H3: at (4.642, 0.823, 0.359)
C4: at (-3.826, -0.658, -0.019)
H5: at (3.530, 1.624, -0.754)
H6: at (1.423, -0.551, -0.852)
C7: at (2.384, 1.538, 1.728)
H8: at (1.111, 1.146, -0.691)
C9: at (-1.420, -0.241, -0.098)
H10: at (-0.661, 0.106, -2.084)
H11: at (1.562, 1.347, 2.418)
C12: at (3.713, 0.703, -0.201)
H13: at (3.294, 1.670, 2.315)
H14: at (-4.720, -0.868, 0.555)
H15: at (-2.547, -0.629, 1.686)
H16: at (3.856, -0.102, -0.923)
H17: at (-5.855, -1.116, -1.551)
H18: at (2.970, -1.736, 0.790)
C19: at (2.843, -0.904, 1.486)
C20: at (-3.916, -0.523, -1.408)
C21: at (-1.542, -0.108, -1.494)
H22: at (2.181, 2.474, 1.206)
B23: at (-0.084, -0.089, 0.645)
C24: at (1.263, 0.233, -0.098)
H25: at (-5.109, -0.835, -3.024)
C26: at (-2.755, -0.243, -2.141)
H27: at (2.035, -1.155, 2.172)
C28: at (-2.601, -0.520, 0.611)
H29: at (-2.821, -0.132, -3.216)
N30: at (-5.143, -0.607, -2.046)
H31: at (-0.115, -0.231, 1.836)

Bonds of each atom but hydrogen, with their lengths:
C2: C7 1.528, C12 1.527, C19 1.527, C24 1.535
C4: H14 1.083, C20 1.398, C28 1.384
C7: C2 1.528, H11 1.090, H13 1.091, H22 1.091
C9: C21 1.408, B23 1.536, C28 1.405
C12: C2 1.527, H3 1.091, H5 1.090, H16 1.091
C19: H1 1.091, C2 1.527, H18 1.092, H27 1.089
C20: C4 1.398, C26 1.401, N30 1.386
C21: C9 1.408, H10 1.082, C26 1.381
B23: C9 1.536, C24 1.572, H31 1.200
C24: C2 1.535, H6 1.099, H8 1.099, B23 1.572
C26: C20 1.401, C21 1.381, H29 1.083
C28: C4 1.384, C9 1.405, H15 1.082
N30: H17 1.006, C20 1.386, H25 1.005

Aromatic bonds: C4:C20, C4:C28, C9:C21, C9:C28, C20:C26, C21:C26

SMILES: CC(C)(C)CBc1ccc(N)cc1

Atoms in the order of the SMILES: C12, C2, C7, C19, C24, B23, C9, C28, C4, C20, N30, C26, C21


H1: at (4.524, -0.408, -0.017)
C2: at (-2.860, -0.184, -1.182)
C3: at (1.896, 0.309, 2.109)
H4: at (-3.155, -1.420, -4.828)
H5: at (-2.659, 2.188, -0.211)
H6: at (1.567, -0.715, 2.294)
H7: at (-1.838, 0.606, -4.300)
H8: at (1.773, 0.880, 3.028)
O9: at (-0.889, 1.451, 0.353)
O10: at (1.058, 0.885, 1.089)
C11: at (-3.698, -1.773, -2.776)
H12: at (3.581, 1.388, 1.416)
C13: at (-2.216, 0.516, -2.197)
H14: at (5.278, -0.143, 2.406)
O15: at (-2.823, 0.172, 0.145)
H16: at (2.843, -0.089, -0.455)
H17: at (-2.594, 1.608, 1.497)
H18: at (-1.605, 1.378, -1.982)
C19: at (-2.306, 1.418, 0.470)
H20: at (-4.075, -1.854, -0.654)
H21: at (3.252, -1.510, 0.511)
C22: at (3.494, -0.460, 0.334)
H23: at (4.134, 0.394, 3.637)
C24: at (4.235, -0.184, 2.718)
H25: at (-4.271, -2.663, -2.993)
C26: at (-0.232, 0.907, 1.395)
C27: at (-3.594, -1.331, -1.468)
C28: at (-3.074, -1.075, -3.808)
C29: at (-2.337, 0.062, -3.511)
C30: at (3.326, 0.344, 1.616)
H31: at (3.996, -1.225, 2.944)
O32: at (-0.730, 0.526, 2.419)

Bonds of each atom but hydrogen, with their lengths:
C2: C13 1.391, O15 1.374, C27 1.391
C3: H6 1.091, H8 1.089, O10 1.440, C30 1.513
O9: C19 1.422, C26 1.347
O10: C3 1.440, C26 1.326
C11: H25 1.081, C27 1.385, C28 1.393
C13: C2 1.391, H18 1.078, C29 1.395
O15: C2 1.374, C19 1.388
C19: H5 1.087, O9 1.422, O15 1.388, H17 1.083
C22: H1 1.089, H16 1.088, H21 1.092, C30 1.523
C24: H14 1.089, H23 1.090, C30 1.523, H31 1.092
C26: O9 1.347, O10 1.326, O32 1.201
C27: C2 1.391, C11 1.385, H20 1.081
C28: H4 1.080, C11 1.393, C29 1.387
C29: H7 1.080, C13 1.395, C28 1.387
C30: C3 1.513, H12 1.093, C22 1.523, C24 1.523
O32: C26 1.201

Double bond: C26=O32
Aromatic bonds: C2:C13, C2:C27, C11:C27, C11:C28, C13:C29, C28:C29

SMILES: CC(C)COC(=O)OCOc1ccccc1

Atoms in the order of the SMILES: C24, C30, C22, C3, O10, C26, O32, O9, C19, O15, C2, C27, C11, C28, C29, C13


C1: at (-0.455, -1.787, -0.855)
H2: at (0.390, 0.686, -3.017)
C3: at (-0.587, -1.029, 0.304)
N4: at (0.837, 1.588, 2.067)
F5: at (0.024, -1.860, -3.150)
H6: at (-0.861, -1.517, 1.230)
H7: at (0.153, 2.032, -0.934)
N8: at (1.618, 0.651, 2.253)
H9: at (-1.027, 2.081, 1.377)
H10: at (-0.617, -2.855, -0.860)
C11: at (-0.021, 0.964, -0.913)
C12: at (-0.485, 1.155, 1.548)
C13: at (-0.106, -1.140, -2.025)
C14: at (-0.378, 0.348, 0.286)
C15: at (0.117, 0.226, -2.080)
N16: at (2.415, -0.133, 2.450)
H17: at (-1.012, 0.589, 2.320)

Bonds of each atom but hydrogen, with their lengths:
C1: C3 1.391, H10 1.080, C13 1.382
C3: C1 1.391, H6 1.082, C14 1.393
N4: N8 1.234, C12 1.485
F5: C13 1.342
N8: N4 1.234, N16 1.135
C11: H7 1.082, C14 1.394, C15 1.388
C12: N4 1.485, H9 1.086, C14 1.502, H17 1.093
C13: C1 1.382, F5 1.342, C15 1.385
C14: C3 1.393, C11 1.394, C12 1.502
C15: H2 1.079, C11 1.388, C13 1.385
N16: N8 1.135

Double bonds: N4=N8, N8=N16
Aromatic bonds: C1:C3, C1:C13, C3:C14, C11:C14, C11:C15, C13:C15

SMILES: [N-]=[N+]=NCc1ccc(F)cc1

Atoms in the order of the SMILES: N16, N8, N4, C12, C14, C3, C1, C13, F5, C15, C11